Reaction enthalpies from bond strengths, computed (isolated molecules, 298.15 K, bond dissociation enthalpies in kcal/mol, from a machine-learned potential, ±0.5 kcal/mol)

COCC(N)C(=O)NCc1ccc(Cl)cc1 + hydrogen fluoride, F -> FCc1ccc(Cl)cc1 + COCC(N)C(N)=O; broken C-N in COCC(N)C(=O)NCc1ccc(Cl)cc1 85.7, F-H in hydrogen fluoride, F 136.3; formed C-F in FCc1ccc(Cl)cc1 98.5, N-H in COCC(N)C(N)=O 113.9; ΔH 222.0 - 212.4 = 9.6 kcal/mol

COCNC(=O)C(N)C(=O)O + hydrogen, [H][H] -> methanol, CO + CNC(=O)C(N)C(=O)O; broken O-C in COCNC(=O)C(N)C(=O)O 82.2, H-H in hydrogen, [H][H] 104.1; formed O-H in methanol, CO 104.7, C-H in CNC(=O)C(N)C(=O)O 94.0; ΔH 186.3 - 198.7 = -12.4 kcal/mol

COCNC(=O)C(N)C(C)(C)C + chloromethane, CCl -> methane, C + COCNC(=O)C(N)C(C)(C)CCl; broken H-C in COCNC(=O)C(N)C(C)(C)C 101.1, C-Cl in chloromethane, CCl 83.6; formed H-C in methane, C 104.7, C-Cl in COCNC(=O)C(N)C(C)(C)CCl 85.8; ΔH 184.7 - 190.5 = -5.8 kcal/mol

COCNC(=O)C(N)C(C)=O + hydrogen bromide, Br -> COCNC(=O)C(N)Br + acetaldehyde, CC=O; broken C-C in COCNC(=O)C(N)C(C)=O 75.0, Br-H in hydrogen bromide, Br 87.2; formed C-Br in COCNC(=O)C(N)Br 63.0, C-H in acetaldehyde, CC=O 89.1; ΔH 162.2 - 152.1 = 10.1 kcal/mol

COCNC(=O)C(N)C(C)C + hydrogen bromide, Br -> CC(C)C(N)C(=O)NCBr + methanol, CO; broken C-O in COCNC(=O)C(N)C(C)C 82.1, Br-H in hydrogen bromide, Br 87.2; formed C-Br in CC(C)C(N)C(=O)NCBr 64.4, O-H in methanol, CO 104.7; ΔH 169.3 - 169.1 = 0.2 kcal/mol

COCNC(=O)C(N)C=O + methane, C -> CCOC + NC(=O)C(N)C=O; broken C-N in COCNC(=O)C(N)C=O 101.4, C-H in methane, C 104.7; formed C-C in CCOC 87.2, N-H in NC(=O)C(N)C=O 117.1; ΔH 206.1 - 204.3 = 1.8 kcal/mol